**Computed geometry and vibrations of CC(C)(C)[C@@]1(C)[C@@H](Cl)CC[C@H]1NC[C@@H]1CC[C@H](C#N)CN1, C17H30ClN3 (gas phase, Å, at the energy minimum)**

Vibrational wavenumbers, cm⁻¹: 21, 24, 45, 55, 88, 116, 133, 148, 160, 183, 195, 201, 221, 225, 260, 266, 271, 284, 287, 323, 332, 336, 354, 358, 369, 392, 412, 413, 431, 442, 449, 479, 498, 549, 581, 589, 601, 608, 664, 690, 780, 785, 814, 814, 847, 859, 869, 900, 911, 939, 941, 948, 950, 957, 966, 970, 997, 1006, 1026, 1035, 1049, 1059, 1081, 1084, 1091, 1098, 1117, 1144, 1150, 1153, 1170, 1192, 1199, 1205, 1213, 1236, 1242, 1248, 1256, 1262, 1272, 1293, 1297, 1302, 1306, 1322, 1339, 1346, 1364, 1366, 1380, 1386, 1391, 1400, 1402, 1403, 1408, 1415, 1428, 1438, 1484, 1487, 1490, 1491, 1494, 1496, 1498, 1500, 1502, 1504, 1515, 1519, 1521, 1525, 1530, 1539, 2286, 2876, 2902, 3016, 3028, 3029, 3034, 3040, 3040, 3045, 3046, 3060, 3065, 3068, 3073, 3082, 3084, 3091, 3099, 3101, 3106, 3108, 3108, 3112, 3125, 3140, 3144, 3153, 3160, 3470, 3501
Zero-point energy: 12.471 eV
Entropy at 298.15 K (vibrations below 60 cm^-1 counted as 60): 629.4 J/(mol K)
Rotational constants (GHz): 0.636, 0.117, 0.114

51
C17H30ClN3
C 3.6467 -1.0726 -0.8894
C 2.9844 0.1373 -0.2198
C 2.4087 -0.3563 1.1152
C 4.1129 1.1152 0.1581
C 1.8974 0.8562 -1.1136
C 1.6223 2.2608 -0.5672
C 2.2181 0.9680 -2.6310
Cl 3.8418 1.5364 -3.1299
C 1.8475 -0.3600 -3.2985
C 0.7484 -0.9435 -2.3929
C 0.5254 0.1324 -1.3267
N -0.1718 -0.3555 -0.1540
C -1.5743 -0.6277 -0.4167
C -2.3165 -0.8341 0.8887
C -3.7550 -1.2936 0.6689
C -4.4846 -1.4371 2.0007
C -4.3899 -0.1429 2.8206
C -5.1457 0.9313 2.1684
N -5.6967 1.7859 1.6162
C -2.9147 0.2831 2.9531
N -2.2322 0.3991 1.6776
H 2.9286 -1.8472 -1.1497
H 4.2087 -0.7912 -1.7774
H 4.3513 -1.5118 -0.1816
H 1.8767 0.4315 1.6508
H 1.7311 -1.1937 0.9846
H 3.2410 -0.6695 1.7482
H 4.8949 0.5521 0.6693
H 3.7623 1.8809 0.8489
H 4.5593 1.6030 -0.7026
H 0.7769 2.7068 -1.0929
H 2.4819 2.9140 -0.7042
H 1.3823 2.2441 0.4962
H 1.5625 1.7479 -3.0157
H 1.5066 -0.1824 -4.3167
H 2.7122 -1.0142 -3.3554
H -0.1695 -1.1468 -2.9431
H 1.0586 -1.8740 -1.9202
H -0.0943 0.9078 -1.8139
H -0.1377 0.3362 0.5869
H -1.6639 -1.5280 -1.0275
H -2.0628 0.1899 -0.9775
H -1.7843 -1.6019 1.4612
H -3.7648 -2.2467 0.1375
H -4.2743 -0.5645 0.0396
H -5.5277 -1.7110 1.8479
H -4.0193 -2.2315 2.5890
H -4.8171 -0.2943 3.8131
H -2.4018 -0.4761 3.5469
H -2.8417 1.2301 3.4854
H -2.6480 1.1584 1.1449